Computed reaction enthalpies from bond strengths (gas phase, 298.15 K, bond dissociation enthalpies in kJ/mol, machine-learned potential, ±2 kJ/mol)

CS(=O)C(CO)CO + hydrogen peroxide (OO) → CS(=O)C(O)CO + OCO
Broken: C-C in CS(=O)C(CO)CO 359.4, O-O in hydrogen peroxide (OO) 209.5
Formed: C-O in CS(=O)C(O)CO 406.3, C-O in OCO 412.8
ΔH = 568.9 - 819.1 = -250.2 kJ/mol